## Computed conformers (gas phase, atoms numbered as in the SMILES, hydrogens last, machine-learned potential, ±0.4 kJ/mol)

### CCO[C@H]1NCC[C@H]2OCCC[C@H]21

conformer	shape	ΔE (kJ/mol)
1	C1-C2-O3-C4 172°; C2-O3-C4-N5 65°	0.0
2	C1-C2-O3-C4 180°; C2-O3-C4-N5 69°	2.0
3	C1-C2-O3-C4 85°; C2-O3-C4-N5 71°	5.8
4	C1-C2-O3-C4 89°; C2-O3-C4-N5 81°	6.1

### CC(C)(C)c1ccccc1NO

conformer	shape	ΔE (kJ/mol)
1	C1-C2-C5-C6 -5°; C9-C10-N11-O12 -28°; C10-N11-O12-H27 122°	0.0
2	C1-C2-C5-C6 -123°; C9-C10-N11-O12 -29°; C10-N11-O12-H27 -49°	8.6

### NC(=O)CS(=O)(=O)NCS

conformer	shape	ΔE (kJ/mol)
1	H11-N1-C2-O3 6°; N1-C2-C4-S5 63°; C2-C4-S5-O6 -52°; C4-S5-N8-C9 -76°; S5-N8-C9-S10 119°; hydrogen bond N1-H···O6 2.17 Å	0.0
2	H11-N1-C2-O3 -3°; N1-C2-C4-S5 -55°; C2-C4-S5-O6 -172°; C4-S5-N8-C9 103°; S5-N8-C9-S10 83°; hydrogen bond N1-H···O7 2.14 Å	2.0
3	H11-N1-C2-O3 -163°; N1-C2-C4-S5 -68°; C2-C4-S5-O6 -165°; C4-S5-N8-C9 -62°; S5-N8-C9-S10 -164°; hydrogen bond N1-H···O7 2.27 Å	3.2
4	H11-N1-C2-O3 -171°; N1-C2-C4-S5 -49°; C2-C4-S5-O6 69°; C4-S5-N8-C9 101°; S5-N8-C9-S10 83°; hydrogen bond N1-H···O6 2.15 Å	4.6
5	H11-N1-C2-O3 -171°; N1-C2-C4-S5 -46°; C2-C4-S5-O6 64°; C4-S5-N8-C9 -101°; S5-N8-C9-S10 -84°; hydrogen bond N1-H···O6 2.09 Å	5.6

### CN[C@H]1CC[C@](C)(Nc2ccon2)[C@]1(SCC(C)=O)S(C)(=O)=O

conformer	shape	ΔE (kJ/mol)
1	C1-N2-C3-C4 62°; C5-C6-N8-C9 163°; C6-N8-C9-C10 179°; C6-C14-S15-C16 177°; C14-S15-C16-C17 96°	0.0
2	C1-N2-C3-C4 66°; C5-C6-N8-C9 51°; C6-N8-C9-C10 -168°; C6-C14-S15-C16 -54°; C14-S15-C16-C17 -179°; hydrogen bond N8-H···O23 1.96 Å	6.0
3	C1-N2-C3-C4 73°; C5-C6-N8-C9 167°; C6-N8-C9-C10 -45°; C6-C14-S15-C16 169°; C14-S15-C16-C17 -92°; hydrogen bond N8-H···O23 2.28 Å	8.1
4	C1-N2-C3-C4 67°; C5-C6-N8-C9 -40°; C6-N8-C9-C10 -164°; C6-C14-S15-C16 56°; C14-S15-C16-C17 93°; hydrogen bond N2-H···O19 2.10 Å	11.4
5	C1-N2-C3-C4 -56°; C5-C6-N8-C9 145°; C6-N8-C9-C10 55°; C6-C14-S15-C16 -178°; C14-S15-C16-C17 98°	15.3